Enthalpies of isomers (computed, isolated molecules, 298.15 K):

C15H22N2O2S (±4 kJ/mol)

isomer: ΔH relative to the lowest isomer listed (kJ/mol)
CN(c1ccccc1)[C@]1(S(C)(=O)=O)CCN[C@@H]2C[C@@H]2C1: 208
C=C(NC(=O)N(CCO)C1CCCCC1)c1cccs1: 36
CC(C)(CS)[C@H]1N[C@H]2c3cccnc3CC[C@]2(O)CO1: 0

C14H19NO (±3 kJ/mol)

C=C(CO/C=C/N(C)C)c1ccc(C)cc1: 186
c1cc2c(c3c1CCCCN3)OCCCC2: 0

C5H11NOSi (±0.8 kJ/mol)

NCCC(=O)/C=C/[SiH3]: 4
NCCC(=O)/C=C\[SiH3]: 0

C12H8F3NO2 (±1.2 kJ/mol)

N#Cc1ccc(COC(=O)/C=C\C(F)(F)F)cc1: 20
N#Cc1ccc(COC(=O)/C=C/C(F)(F)F)cc1: 0